Enthalpies of isomers, calculated (gas phase, 298.15 K)

C5H11NO2S (±0.008 eV)

isomer                 enthalpy above the lowest of these (eV)
C/N=C(\CO)C[S@@](C)=O  0.000
C/N=C(/CO)C[S@@](C)=O  0.135

C14H21N (±0.011 eV)

isomer                      enthalpy above the lowest of these (eV)
Cc1ccc(CN(C)/C=C/C(C)C)cc1  0.000
Cc1ccc(CN(C)/C=C\C(C)C)cc1  0.152

C8H6F2N4O (±0.03 eV)

isomer                       enthalpy above the lowest of these (eV)
CC(=O)Nc1cc(C(F)F)nc(C#N)n1  0.000
Cc1ncnc2nn(C=O)c(C(F)F)c12   0.989
FC(F)c1cc(Nc2ncccn2)no1      1.613